Computed positions (Å), relaxed positions (Å), forces (kcal/mol/Å, ±0.2) and work on the way back, half of force times distance (kcal/mol), distorted molecules. Atoms in the order of the SMILES, hydrogens last

C/N=C(/COc1ccccc1)[S@](C)=O:

{"atoms": ["C", "N", "C", "C", "O", "C", "C", "C", "C", "C", "C", "S", "C", "O", "H", "H", "H", "H", "H", "H", "H", "H", "H", "H", "H", "H", "H"],
 "positions": [[2.252, -2.155, 1.366], [1.021, -2.09, 0.597], [0.984, -1.523, -0.533], [-0.296, -1.485, -1.336], [-0.756, -0.162, -1.548], [-1.355, 0.491, -0.507], [-1.797, 1.783, -0.802], [-2.426, 2.538, 0.173], [-2.621, 2.018, 1.451], [-2.174, 0.737, 1.736], [-1.536, -0.037, 0.767], [2.438, -0.811, -1.403], [2.194, 0.866, -0.79], [2.107, -0.822, -2.844], [3.156, -1.975, 0.784], [2.192, -1.416, 2.166], [2.31, -3.135, 1.833], [-1.039, -2.095, -0.825], [-0.107, -1.877, -2.332], [-1.644, 2.165, -1.802], [-2.769, 3.534, -0.066], [-3.114, 2.606, 2.211], [-2.316, 0.322, 2.724], [-1.073, -1.32, 1.096], [2.206, 0.852, 0.299], [3.023, 1.459, -1.17], [1.246, 1.238, -1.167]],
 "relaxed_positions": [[2.252, -2.155, 1.366], [1.021, -2.09, 0.597], [0.984, -1.523, -0.533], [-0.296, -1.485, -1.336], [-0.756, -0.162, -1.548], [-1.355, 0.491, -0.507], [-1.797, 1.783, -0.802], [-2.426, 2.538, 0.173], [-2.621, 2.018, 1.451], [-2.174, 0.737, 1.736], [-1.536, -0.037, 0.767], [2.438, -0.811, -1.403], [2.194, 0.866, -0.79], [2.107, -0.822, -2.844], [3.156, -1.975, 0.784], [2.192, -1.416, 2.166], [2.31, -3.135, 1.833], [-1.039, -2.095, -0.825], [-0.107, -1.877, -2.332], [-1.644, 2.165, -1.802], [-2.769, 3.534, -0.066], [-3.114, 2.606, 2.211], [-2.316, 0.322, 2.724], [-1.18, -1.025, 1.02], [2.206, 0.852, 0.299], [3.023, 1.459, -1.17], [1.246, 1.238, -1.167]],
 "forces": [[-0.7, 0.1, 0.8], [2.0, -0.9, -0.1], [0.0, -0.2, -1.3], [0.2, 0.1, -0.3], [0.4, -0.1, -0.8], [2.7, -6.5, 0.1], [-0.2, -0.6, 1.6], [-0.1, 0.6, 0.3], [0.6, 0.5, -2.0], [1.5, -6.6, 3.3], [30.2, -89.5, 25.6], [0.0, 0.1, 0.3], [0.4, 0.1, 0.3], [-0.1, -0.1, -0.2], [0.0, 0.1, -0.1], [-0.2, -0.2, -0.4], [0.1, 0.0, 0.0], [-0.1, -0.3, -0.6], [0.3, 0.2, -0.4], [0.2, -0.2, -0.4], [-0.2, 0.2, -0.1], [0.1, -0.1, 0.3], [-0.2, 0.6, -0.4], [-36.4, 103.0, -25.3], [0.1, 0.0, 0.1], [-0.1, -0.1, -0.1], [-0.4, 0.0, -0.1]],
 "work": [[0.0], [0.0], [0.0], [0.0], [0.0], [0.0], [0.0], [0.0], [0.0], [0.0], [0.0], [0.0], [0.0], [0.0], [0.0], [0.0], [0.0], [0.0], [0.0], [0.0], [0.0], [0.0], [0.0], [18.1], [0.0], [0.0], [0.0]]}

Sum of the work: 18.1 kcal/mol. Energy above the relaxed shape: 24.4 kcal/mol

CC(C)[C@H](Cl)CCF:

{"atoms": ["C", "C", "C", "C", "Cl", "C", "C", "F", "H", "H", "H", "H", "H", "H", "H", "H", "H", "H", "H", "H"],
 "positions": [[-0.153, 1.596, -1.014], [-0.106, 1.022, 0.087], [0.539, 1.856, 1.298], [0.167, -0.347, 0.435], [2.006, -0.331, -0.119], [-0.373, -1.37, -0.61], [0.056, -2.688, -0.108], [-0.467, -3.151, 1.234], [0.956, 1.674, -1.322], [-0.995, 0.897, -1.792], [-0.582, 2.547, -1.106], [-1.497, 0.991, 0.538], [-0.206, 2.87, 1.323], [1.575, 2.223, 0.878], [0.363, 1.571, 2.226], [0.274, -0.714, 1.408], [-1.531, -1.438, -0.227], [-0.223, -1.324, -1.562], [-0.881, -3.603, -0.707], [1.034, -3.118, -0.256]],
 "relaxed_positions": [[-0.245, 1.602, -1.175], [-0.26, 1.057, 0.246], [0.446, 2.01, 1.203], [0.297, -0.36, 0.359], [2.044, -0.403, -0.098], [-0.453, -1.385, -0.474], [-0.091, -2.808, -0.131], [-0.429, -3.062, 1.196], [0.777, 1.678, -1.545], [-0.811, 0.976, -1.864], [-0.684, 2.599, -1.195], [-1.302, 0.963, 0.57], [-0.051, 2.979, 1.207], [1.481, 2.16, 0.9], [0.444, 1.622, 2.221], [0.283, -0.664, 1.403], [-1.524, -1.245, -0.305], [-0.259, -1.221, -1.535], [-0.643, -3.515, -0.748], [0.978, -2.985, -0.236]],
 "forces": [[-4.4, 55.4, -340.6], [-121.9, -83.9, 423.1], [-24.0, 136.1, -161.2], [58.1, -24.7, -140.9], [19.1, -15.4, 8.6], [-93.1, -18.9, 246.0], [-112.4, -152.2, -20.7], [35.4, 48.3, -35.9], [-36.0, -2.3, -20.6], [70.2, 43.8, 34.9], [-10.9, 31.6, 9.7], [69.2, -0.2, -17.6], [51.2, -49.3, -7.0], [-41.0, -18.9, 39.4], [4.6, -51.6, 93.4], [-14.8, -1.5, 31.7], [49.8, 12.4, -40.6], [20.6, 24.3, -128.4], [74.3, 57.3, 18.5], [6.0, 9.8, 8.2]],
 "work": [[27.8], [41.6], [19.3], [9.3], [1.0], [20.6], [17.6], [3.5], [5.5], [6.9], [0.9], [6.5], [1.7], [3.0], [-1.4], [-0.2], [3.0], [-0.9], [11.0], [0.6]]}

Sum of the work: 177.2 kcal/mol. Energy above the relaxed shape: 190.2 kcal/mol

C#CCCC(=O)SCc1ccc([N+](=O)[O-])cc1:

{"atoms": ["C", "C", "C", "C", "C", "O", "S", "C", "C", "C", "C", "C", "N", "O", "O", "C", "C", "H", "H", "H", "H", "H", "H", "H", "H", "H", "H", "H"],
 "positions": [[-1.359, 0.895, -1.873], [-2.161, 0.342, -1.452], [-3.334, -0.503, -0.751], [-3.396, -0.236, 0.759], [-2.067, -0.593, 1.383], [-1.579, -1.694, 1.298], [-1.276, 0.762, 2.199], [0.354, 0.012, 2.47], [1.177, 0.056, 1.216], [1.334, -1.085, 0.431], [2.055, -1.034, -0.754], [2.612, 0.175, -1.137], [3.367, 0.24, -2.395], [3.803, 1.331, -2.736], [3.513, -0.796, -3.025], [2.48, 1.327, -0.376], [1.759, 1.256, 0.803], [-0.559, 1.445, -2.302], [-4.295, -0.257, -1.202], [-3.154, -1.566, -0.913], [-3.641, 0.807, 0.955], [-4.16, -0.871, 1.209], [0.193, -1.007, 2.812], [0.812, 0.594, 3.268], [0.869, -2.01, 0.74], [2.185, -1.903, -1.379], [2.937, 2.245, -0.713], [1.637, 2.146, 1.407]],
 "relaxed_positions": [[-1.359, 0.895, -1.873], [-2.27, 0.266, -1.395], [-3.334, -0.503, -0.751], [-3.396, -0.236, 0.759], [-2.067, -0.593, 1.383], [-1.579, -1.694, 1.298], [-1.276, 0.762, 2.199], [0.354, 0.012, 2.47], [1.177, 0.056, 1.216], [1.334, -1.085, 0.431], [2.055, -1.034, -0.754], [2.612, 0.175, -1.137], [3.367, 0.24, -2.395], [3.803, 1.331, -2.736], [3.513, -0.796, -3.025], [2.48, 1.327, -0.376], [1.759, 1.256, 0.803], [-0.559, 1.445, -2.302], [-4.295, -0.257, -1.202], [-3.154, -1.566, -0.913], [-3.641, 0.807, 0.955], [-4.16, -0.871, 1.209], [0.193, -1.007, 2.812], [0.812, 0.594, 3.268], [0.869, -2.01, 0.74], [2.185, -1.903, -1.379], [2.937, 2.245, -0.713], [1.637, 2.146, 1.407]],
 "forces": [[391.5, 270.7, -206.7], [-446.5, -310.4, 239.8], [45.1, 31.2, -24.6], [3.2, 2.9, -5.3], [-0.4, -0.4, -0.3], [0.1, -0.1, 0.1], [0.2, 0.4, 0.2], [0.1, 0.4, 0.2], [0.0, -0.6, 0.1], [-0.1, -0.2, -0.3], [0.4, 0.5, 0.0], [-0.1, -0.5, -0.3], [-0.2, 1.0, 0.7], [0.0, -0.3, 0.0], [0.1, -0.5, -0.3], [0.6, 0.3, -0.8], [-0.2, 0.6, 0.4], [-1.0, -0.7, 0.9], [4.1, 3.2, -2.2], [3.8, 3.9, -2.0], [-0.1, -0.4, 0.6], [-0.1, -0.1, -0.5], [0.1, 0.0, 0.0], [-0.3, -0.2, -0.1], [0.0, -0.1, 0.1], [-0.1, -0.2, 0.1], [-0.2, -0.3, 0.3], [0.0, 0.1, 0.0]],
 "work": [[0.0], [43.0], [0.0], [0.0], [0.0], [0.0], [0.0], [0.0], [0.0], [0.0], [0.0], [0.0], [0.0], [0.0], [0.0], [0.0], [0.0], [0.0], [0.0], [0.0], [0.0], [0.0], [0.0], [0.0], [0.0], [0.0], [0.0], [0.0]]}

Sum of the work: 43.0 kcal/mol. Energy above the relaxed shape: 38.7 kcal/mol

NC[C@@H]1C=C[C@@H](C2CCC2)C=C1:

{"atoms": ["N", "C", "C", "C", "C", "C", "C", "C", "C", "C", "C", "C", "H", "H", "H", "H", "H", "H", "H", "H", "H", "H", "H", "H", "H", "H", "H", "H", "H"],
 "positions": [[1.741, -2.732, 1.718], [2.493, -2.606, 0.936], [2.087, -1.323, -0.145], [1.979, -0.171, 0.607], [0.871, 0.545, 0.925], [-0.41, 0.06, 0.008], [-1.12, 1.316, -0.608], [-1.663, 2.495, 0.122], [-2.689, 2.59, -0.8], [-2.435, 1.205, -1.167], [-0.229, -0.981, -0.841], [0.842, -1.562, -0.882], [0.707, -3.215, 1.305], [1.346, -2.083, 2.458], [2.785, -3.239, 0.114], [3.579, -2.141, 1.272], [3.031, -1.108, -0.781], [2.816, 0.279, 1.314], [0.781, 1.429, 1.447], [-1.267, -0.171, 0.889], [-0.33, 1.775, -1.414], [-0.943, 3.344, 0.389], [-1.896, 2.188, 1.196], [-2.516, 3.341, -1.598], [-3.777, 2.933, -0.451], [-2.526, 0.825, -2.359], [-3.069, 0.539, -0.731], [-1.185, -1.337, -1.37], [1.06, -2.255, -1.742]],
 "relaxed_positions": [[1.635, -2.894, 1.756], [2.601, -2.46, 0.759], [2.168, -1.262, -0.118], [1.95, -0.046, 0.729], [0.771, 0.562, 0.871], [-0.475, 0.148, 0.147], [-1.073, 1.33, -0.608], [-1.619, 2.531, 0.2], [-2.765, 2.641, -0.829], [-2.479, 1.178, -1.235], [-0.229, -1.002, -0.782], [0.951, -1.608, -0.92], [0.765, -3.144, 1.301], [1.413, -2.121, 2.372], [2.823, -3.308, 0.107], [3.528, -2.2, 1.271], [3.001, -1.07, -0.804], [2.81, 0.327, 1.275], [0.691, 1.426, 1.521], [-1.229, -0.153, 0.888], [-0.362, 1.677, -1.362], [-0.972, 3.393, 0.342], [-1.993, 2.199, 1.171], [-2.508, 3.329, -1.633], [-3.759, 2.88, -0.461], [-2.546, 0.914, -2.288], [-3.084, 0.482, -0.651], [-1.069, -1.325, -1.387], [1.052, -2.423, -1.628]],
 "forces": [[-580.5, -158.8, 473.3], [507.5, 189.2, -474.7], [57.3, -3.5, -39.8], [16.8, 130.7, 132.2], [-41.1, -96.5, -112.0], [-72.1, 153.7, 184.3], [138.2, -12.1, -39.0], [125.8, 33.3, 173.2], [-160.8, 99.2, -61.4], [-32.6, -50.4, -168.4], [-191.7, 4.2, -44.1], [204.5, -143.4, -87.1], [80.4, 34.6, 36.4], [36.7, -13.2, -36.3], [-7.5, -37.7, 11.0], [-48.5, -26.3, -8.8], [-33.1, -24.2, 6.7], [-14.7, -33.6, -42.4], [0.8, 34.8, 28.1], [41.0, 0.2, -44.5], [-41.9, -25.9, 33.4], [-21.0, -16.8, -21.7], [-13.6, 0.7, -29.0], [7.9, -14.4, 4.6], [48.3, -23.5, -10.0], [6.0, 29.3, 64.6], [-36.4, -42.9, 43.0], [39.9, 13.5, 5.2], [-15.9, 0.0, 23.2]],
 "work": [[52.6], [83.2], [1.7], [16.0], [4.3], [21.9], [3.2], [10.1], [9.5], [7.1], [-1.3], [16.1], [3.5], [3.0], [1.1], [2.0], [0.0], [0.1], [1.0], [0.8], [2.8], [0.4], [1.0], [0.0], [1.1], [3.5], [3.2], [2.4], [1.4]]}

Sum of the work: 251.7 kcal/mol. Energy above the relaxed shape: 225.7 kcal/mol